**Reaction enthalpies from bond strengths (calculated, isolated molecules, 298.15 K, bond dissociation enthalpies in kcal/mol, ±0.5 kcal/mol)**

CCSCC(C)C + F (hydrogen fluoride) → CC(C)CSCCF + [H][H] (hydrogen)
Broken: C-H in CCSCC(C)C 100.4, F-H in F (hydrogen fluoride) 136.3
Formed: C-F in CC(C)CSCCF 111.4, H-H in [H][H] (hydrogen) 104.1
ΔH = 236.7 - 215.5 = 21.2 kcal/mol

CC=CC(F)(F)F + N (ammonia) → NF + CC=CC(F)F
Broken: F-C in CC=CC(F)(F)F 117.1, N-H in N (ammonia) 107.2
Formed: F-N in NF 69.7, C-H in CC=CC(F)F 91.7
ΔH = 224.3 - 161.4 = 62.9 kcal/mol